## Computed reaction thermochemistry (gas phase, 298.15 K, ±4 kJ/mol)

reaction	type	ΔH (kJ/mol)
[O-][O+]=Cc1ccc(C(F)(F)F)cc1 + ClCl (chlorine) ⇌ [O-][O+]=Cc1ccc(C(F)(F)F)c(Cl)c1 + Cl (hydrogen chloride)	chlorination of the aromatic ring	-105
[O-][O+]=Cc1ccc(C(F)(F)F)cc1 + O[N+](=O)[O-] (nitric acid) ⇌ O=[N+]([O-])c1cc(C(F)(F)F)ccc1C=[O+][O-] + O (water)	nitration of the aromatic ring with nitric acid	-92
[O-][O+]=Cc1ccc(C(F)(F)F)cc1 + C (methane) ⇌ C=[O+][O-] + Cc1ccc(C(F)(F)F)cc1	exchange of groups with methane	49
[O-][O+]=Cc1ccc(C(F)(F)F)cc1 + O[N+](=O)[O-] (nitric acid) ⇌ O=[N+]([O-])c1cc(C=[O+][O-])ccc1C(F)(F)F + O (water)	nitration of the aromatic ring with nitric acid	-79
[O-][O+]=Cc1ccc(C(F)(F)F)cc1 + C (methane) ⇌ Cc1ccc(C=[O+][O-])cc1 + FC(F)F (fluoroform)	exchange of groups with methane	12
[O-][O+]=Cc1ccc(C(F)(F)F)cc1 + ClCl (chlorine) ⇌ [O-][O+]=Cc1ccc(C(F)(F)F)cc1Cl + Cl (hydrogen chloride)	chlorination of the aromatic ring	-112
C=CC1(S(C)(=O)=O)C(Sc2nsc(SC)n2)CC1C(C)(C)C + O (water) ⇌ CSc1nc(SC2CC(C(C)(C)C)C2(C(C)O)S(C)(=O)=O)ns1	addition of water to the C=C bond	-30
C=CC1(S(C)(=O)=O)C(Sc2nsc(SC)n2)CC1C(C)(C)C + Br (hydrogen bromide) ⇌ CSc1nc(SC2CC(C(C)(C)C)C2(CCBr)S(C)(=O)=O)ns1	addition of hydrogen bromide to the C=C bond	-55
C=CC1(S(C)(=O)=O)C(Sc2nsc(SC)n2)CC1C(C)(C)C + [H][H] (hydrogen) ⇌ CCC1(S(C)(=O)=O)C(Sc2nsc(SC)n2)CC1C(C)(C)C	hydrogenation of the C=C bond	-107
C=CC1(S(C)(=O)=O)C(Sc2nsc(SC)n2)CC1C(C)(C)C + OO (hydrogen peroxide) ⇌ C=CC1(S(C)(=O)=O)C(S(=O)c2nsc(SC)n2)CC1C(C)(C)C + O (water)	oxidation of the sulfur atom with hydrogen peroxide	-181
C=CC1(S(C)(=O)=O)C(Sc2nsc(SC)n2)CC1C(C)(C)C + C (methane) ⇌ C=C (ethylene) + CSc1nc(SC2CC(C(C)(C)C)C2(C)S(C)(=O)=O)ns1	exchange of groups with methane	31
C=CC1(S(C)(=O)=O)C(Sc2nsc(SC)n2)CC1C(C)(C)C + O (water) ⇌ CSc1nc(SC2CC(C(C)(C)C)C2(CCO)S(C)(=O)=O)ns1	addition of water to the C=C bond	-22
C=CC1(S(C)(=O)=O)C(Sc2nsc(SC)n2)CC1C(C)(C)C + [H][H] (hydrogen) ⇌ C=CC(CSc1nsc(SC)n1)(C(C)C(C)(C)C)S(C)(=O)=O	opening of the four-membered ring with hydrogen	-61
C=CC1(S(C)(=O)=O)C(Sc2nsc(SC)n2)CC1C(C)(C)C + ClCl (chlorine) ⇌ C=CC1(S(=O)(=O)CCl)C(Sc2nsc(SC)n2)CC1C(C)(C)C + Cl (hydrogen chloride)	chlorination of a saturated carbon	-76
CN(C)c1cc(C(C)(C)C)no1 + ClCl (chlorine) ⇌ CN(CCl)c1cc(C(C)(C)C)no1 + Cl (hydrogen chloride)	chlorination of a saturated carbon	-133
CN(C)c1cc(C(C)(C)C)no1 + C (methane) ⇌ CC (ethane) + CC(C)c1cc(N(C)C)on1	exchange of groups with methane	20
CN(C)c1cc(C(C)(C)C)no1 + O[N+](=O)[O-] (nitric acid) ⇌ CN(C)c1onc(C(C)(C)C)c1[N+](=O)[O-] + O (water)	nitration of the aromatic ring with nitric acid	-100
CN(C)c1cc(C(C)(C)C)no1 + ClCl (chlorine) ⇌ CN(C)c1cc(C(C)(C)CCl)no1 + Cl (hydrogen chloride)	chlorination of a saturated carbon	-119
CN(C)c1cc(C(C)(C)C)no1 + ClCl (chlorine) ⇌ CN(C)c1onc(C(C)(C)C)c1Cl + Cl (hydrogen chloride)	chlorination of the aromatic ring	-98
C[Si](C)(C)C1CCCC1C#CN1CCCOC1 + ClCl (chlorine) ⇌ C[Si](C)(CCl)C1CCCC1C#CN1CCCOC1 + Cl (hydrogen chloride)	chlorination of a saturated carbon	-110
C[Si](C)(C)C1CCCC1C#CN1CCCOC1 + [H][H] (hydrogen) ⇌ C[Si](C)(C)C1CCCC1C=CN1CCCOC1	hydrogenation of the C#C bond to C=C	-191
C[Si](C)(C)C1CCCC1C#CN1CCCOC1 + ClCl (chlorine) ⇌ C[Si](C)(C)C1(Cl)CCCC1C#CN1CCCOC1 + Cl (hydrogen chloride)	chlorination of a saturated carbon	-138
C[Si](C)(C)C1CCCC1C#CN1CCCOC1 + C (methane) ⇌ C#CN1CCCOC1 + CC1CCCC1[Si](C)(C)C	exchange of groups with methane	27